Geometry (computed, isolated molecules, Å, at the energy minimum):

26
C8H16OS
S 0.735 -0.029 2.917
H -0.630 -3.056 -0.831
H 1.376 1.101 3.240
H -1.913 -1.956 -1.346
H 0.244 1.116 -1.487
H -1.519 1.488 1.924
C 0.259 0.472 1.229
H -0.715 3.831 1.724
H 2.098 -0.490 -0.721
H 1.707 -1.513 -2.098
H 1.178 0.748 0.715
C 1.461 -1.309 -1.055
H -1.473 -0.672 0.651
C -0.023 -0.974 -0.920
H -1.407 0.509 -1.702
O 1.147 3.105 1.885
H 1.714 -2.193 -0.469
C -0.844 -2.162 -1.419
C -0.349 0.247 -1.777
C -0.676 1.672 1.252
H -0.611 -2.380 -2.462
C -0.031 2.967 1.656
H -1.112 1.843 0.261
H -0.131 0.038 -2.825
C -0.386 -0.750 0.558
H -0.097 -1.654 1.100
SMILES: CC(C)(C)C[C@H](S)CC=O

29
C9H18O2
H -0.896 0.996 2.208
H 0.005 -0.188 -2.383
H -0.617 -1.697 -0.419
C -0.211 0.274 0.336
H 2.145 0.675 -1.073
H -1.977 -1.018 3.066
C 0.227 -1.003 -0.392
H -2.023 1.483 0.327
C 0.728 -0.777 -1.817
H -2.584 -0.701 1.445
C 0.661 -0.384 2.632
H 0.422 -0.393 3.695
C -1.378 0.954 -0.384
H -1.391 -1.972 1.712
H 0.999 -1.385 2.365
C 2.075 -0.066 -1.870
H 0.807 -1.733 -2.337
H 1.491 0.306 2.478
C -1.694 -0.970 2.015
C -0.559 0.030 1.817
C -1.015 1.980 -1.421
O 0.107 2.329 -1.705
H 1.013 -1.496 0.184
H -2.038 0.230 -0.874
H 0.622 0.982 0.327
O 2.313 0.550 -3.125
H -1.879 2.440 -1.934
H 1.766 1.339 -3.148
H 2.882 -0.785 -1.725
SMILES: CC(C)[C@H](CC=O)CCCO

32
C13H17FO
H -2.158 -1.480 2.264
C 1.438 -2.933 1.196
C 0.607 -0.018 -2.397
H 0.776 -1.087 -2.399
H 2.067 -0.690 -0.208
H 1.330 -1.219 2.420
H -0.288 -1.484 -0.140
C 0.106 -0.841 0.653
H -1.537 1.525 2.635
H 0.781 2.657 -0.338
C 1.243 -0.015 0.031
C 0.825 0.704 -1.221
C 0.192 2.733 -2.394
H 0.016 0.064 -4.475
C -1.056 0.033 1.149
H -2.577 -1.395 0.551
C 0.614 2.081 -1.239
F -0.427 2.599 -4.655
H -0.119 -2.180 2.363
C 0.185 0.612 -3.560
O 1.536 -3.218 0.027
H 0.166 1.510 2.199
H -1.296 0.716 0.329
H -0.494 0.245 3.238
H 1.922 -3.567 1.961
H 1.619 0.703 0.762
C -2.303 -0.800 1.423
H -3.147 -0.157 1.672
C -0.017 1.981 -3.533
C -0.703 0.875 2.371
C 0.670 -1.757 1.732
H 0.028 3.801 -2.418
SMILES: CC(C)[C@H](CC=O)Cc1ccc(F)cc1